## Computed tautomers (isolated molecules, 298.15 K, from a machine-learned potential, ±2 kJ/mol)

tautomer A,tautomer B,ΔH (A to B) (kJ/mol),ΔG (A to B) (kJ/mol)
C=CCC=NC(C=C)OC(C)=O,C=CC=CNC(C=C)OC(C)=O,-16.3,-16.2
C=CCC=NC(C=C)OC(=C)O,C=CC=CNC(C=C)OC(C)=O,-123.2,-123.8
C=CC=CNC(C=C)OC(=C)O,C=CC=CNC(C=C)OC(C)=O,-108.3,-112.0
C=CCN=CCC,C=CCNC=CC,16.6,16.5